Reaction energies (calculated, isolated molecules, 298.15 K, from a machine-learned potential, ±0.7 kcal/mol)

reaction	heat of reaction (kcal/mol)	Gibbs energy of reaction (kcal/mol)
O=P(O)(O)OCc1ccccc1 + C = COP(=O)(O)O + Cc1ccccc1	4.6	1.4
O=P(O)(O)OCc1ccccc1 + ClCl = O=P(O)(O)OC(Cl)c1ccccc1 + Cl	-30.3	-28.8
O=P(O)(O)OCc1cccs1 + ClCl = O=P(O)(O)OC(Cl)c1cccs1 + Cl	-28.0	-27.2
O=P(O)(O)OCc1cccs1 + ClCl = O=P(O)(O)OCc1ccc(Cl)s1 + Cl	-24.3	-23.8